Calculated bond dissociation enthalpies of COc1ccc(C=Cc2cccc(F)c2)cc1 (isolated molecules, 298.15 K, from a machine-learned potential, ±0.03 eV)

bond	radicals formed	bond dissociation enthalpy (eV)
C-F	COc1ccc(C=Cc2c[c]ccc2)cc1 + fluorine atom ([F])	5.488
C-C	COc1cc[c]cc1 + [CH]=Cc1cccc(F)c1	5.140
C-C	[CH]=Cc1ccc(OC)cc1 + Fc1c[c]ccc1	5.095
C-H	COc1ccc(C=Cc2cc[c]c(F)c2)cc1 + hydrogen atom ([H])	5.010
C-H	COc1ccc(C=Cc2[c]c(F)ccc2)cc1 + hydrogen atom ([H])	4.966
C-H	COc1ccc(C=Cc2[c]ccc(F)c2)cc1 + hydrogen atom ([H])	4.936
C-H	COc1ccc(C=Cc2c[c]cc(F)c2)cc1 + hydrogen atom ([H])	4.898
C-H	COc1[c]cc(C=Cc2cccc(F)c2)cc1 + hydrogen atom ([H])	4.883
C-H	COc1c[c]c(C=Cc2cccc(F)c2)cc1 + hydrogen atom ([H])	4.853
C-H	COc1ccc(C=[C]c2cccc(F)c2)cc1 + hydrogen atom ([H])	4.519
C-H	COc1ccc([C]=Cc2cccc(F)c2)cc1 + hydrogen atom ([H])	4.499
C-O	methoxy radical (C[O]) + Fc1cccc(C=Cc2cc[c]cc2)c1	4.438
C-H	[CH2]Oc1ccc(C=Cc2cccc(F)c2)cc1 + hydrogen atom ([H])	4.237
C-O	methyl radical ([CH3]) + [O]c1ccc(C=Cc2cccc(F)c2)cc1	2.627